Calculated positions (Å), relaxed positions (Å), forces (eV/Å, ±0.009) and work on the way back, half of force times distance (eV), a distorted molecule. Atoms in the order of the SMILES, hydrogens last

## C=C(/C=C/OC(F)(F)F)C(F)(F)F

atom x y z x0 y0 z0 Fx Fy Fz work
C1 -2.725 -0.876 0.197 -2.719 -0.896 0.220 6.390 -2.125 0.234 0.043
C2 -1.544 -0.152 0.173 -1.590 -0.190 0.101 -2.833 -0.856 -1.827 0.147
C3 -0.307 -0.817 0.103 -0.279 -0.824 0.084 4.769 -0.061 -0.867 0.075
C4 0.964 -0.215 -0.103 0.885 -0.189 -0.032 -9.488 2.747 0.892 0.442
O5 2.012 -0.854 -0.036 2.044 -0.941 -0.031 5.202 -6.081 0.047 0.348
C6 3.209 -0.287 -0.192 3.193 -0.242 -0.152 -4.277 5.463 -0.044 0.156
F7 4.124 -1.064 -0.192 4.189 -1.100 -0.141 4.414 -4.704 -0.233 0.222
F8 3.358 0.591 0.773 3.358 0.625 0.846 0.571 1.023 1.921 0.088
F9 3.199 0.475 -1.275 3.237 0.456 -1.287 0.242 0.054 -1.640 0.014
C10 -1.614 1.345 -0.050 -1.667 1.309 -0.019 -1.415 -0.427 1.255 0.065
F11 -2.947 1.765 -0.015 -2.918 1.762 0.008 2.226 -0.172 -0.029 0.032
F12 -1.075 1.829 -1.176 -1.114 1.736 -1.163 -0.296 -0.368 0.796 0.028
F13 -0.956 1.853 1.018 -1.005 1.914 0.978 -0.402 0.972 -0.717 0.054
H14 -3.577 -0.424 0.266 -3.685 -0.420 0.233 -4.889 2.397 0.151 0.266
H15 -2.660 -1.978 0.286 -2.679 -1.972 0.307 -0.109 0.923 -0.045 0.003
H16 -0.262 -1.915 0.099 -0.265 -1.902 0.174 -0.385 0.483 0.293 0.015
H17 1.002 0.848 -0.145 1.013 0.877 -0.128 0.280 0.731 -0.187 0.011

Sum of the work: 2.009 eV. Energy above the relaxed shape: 1.873 eV